# Conformers, computed (isolated molecules, atoms numbered as in the SMILES, hydrogens last, ±0.1 kcal/mol)

## CC(=O)[C@H]1CCN[C@H]2[C@@H]1NC[C@]2(NO)C(F)F

conformer	shape	relative energy (kcal/mol)
1	C1-C2-C4-C5 130°; C11-C12-N13-O14 179°; C12-N13-O14-H33 128°; C11-C12-C15-F16 61°; hydrogen bond N7-H···O14 2.24 Å	0.00
2	C1-C2-C4-C5 82°; C11-C12-N13-O14 172°; C12-N13-O14-H33 131°; C11-C12-C15-F16 60°; C2 on C4 axial; C12 on C8 equatorial; N10 on C9 axial; hydrogen bond N7-H···O14 2.24 Å	0.06
3	C1-C2-C4-C5 163°; C11-C12-N13-O14 44°; C12-N13-O14-H33 80°; C11-C12-C15-F16 60°; hydrogen bond O14-H···N7 2.03 Å	0.57
4	C1-C2-C4-C5 81°; C11-C12-N13-O14 159°; C12-N13-O14-H33 111°; C11-C12-C15-F16 -52°; C2 on C4 axial; C12 on C8 equatorial; N10 on C9 axial; hydrogen bond N7-H···O14 2.21 Å	0.80
5	C1-C2-C4-C5 -80°; C11-C12-N13-O14 -79°; C12-N13-O14-H33 129°; C11-C12-C15-F16 -54°	0.99

## CC(=O)[C@H]1CCN[C@H]2[C@@H]1NC[C@@]2(NO)C(F)F

conformer	shape	relative energy (kcal/mol)
1	C1-C2-C4-C5 64°; C11-C12-N13-O14 174°; C12-N13-O14-H33 121°; C11-C12-C15-F16 45°; C2 on C4 axial; C12 on C8 equatorial; N10 on C9 axial	0.00
2	C1-C2-C4-C5 156°; C11-C12-N13-O14 172°; C12-N13-O14-H33 125°; C11-C12-C15-F16 -70°; C2 on C4 axial; C12 on C8 equatorial; N10 on C9 axial	0.86
3	C1-C2-C4-C5 -175°; C11-C12-N13-O14 -163°; C12-N13-O14-H33 -111°; C11-C12-C15-F16 -67°; C2 on C4 axial; C12 on C8 equatorial; N10 on C9 axial	1.67
4	C1-C2-C4-C5 165°; C11-C12-N13-O14 172°; C12-N13-O14-H33 125°; C11-C12-C15-F16 49°	1.84
5	C1-C2-C4-C5 59°; C11-C12-N13-O14 37°; C12-N13-O14-H33 106°; C11-C12-C15-F16 177°; C2 on C4 axial; C12 on C8 equatorial; N10 on C9 axial	3.78

## CC(=O)[C@H]1CCN[C@@H]2[C@H]1NC[C@]2(NO)C(F)F

conformer	shape	relative energy (kcal/mol)
1	C1-C2-C4-C5 -177°; C11-C12-N13-O14 178°; C12-N13-O14-H33 56°; C11-C12-C15-F16 70°; C2 on C4 equatorial; C12 on C8 equatorial; N10 on C9 axial	0.00
2	C1-C2-C4-C5 49°; C11-C12-N13-O14 174°; C12-N13-O14-H33 123°; C11-C12-C15-F16 -42°; C2 on C4 equatorial; C12 on C8 equatorial; N10 on C9 axial; hydrogen bond N10-H···O3 2.27 Å	0.43
3	C1-C2-C4-C5 -17°; C11-C12-N13-O14 -70°; C12-N13-O14-H33 126°; C11-C12-C15-F16 -45°; C2 on C4 equatorial; C12 on C8 equatorial; N10 on C9 axial	1.71
4	C1-C2-C4-C5 178°; C11-C12-N13-O14 -57°; C12-N13-O14-H33 -56°; C11-C12-C15-F16 59°; C2 on C4 equatorial; C12 on C8 equatorial; N10 on C9 axial	2.73
5	C1-C2-C4-C5 48°; C11-C12-N13-O14 157°; C12-N13-O14-H33 108°; C11-C12-C15-F16 -174°; C2 on C4 equatorial; C12 on C8 equatorial; N10 on C9 axial; hydrogen bond N10-H···O3 2.30 Å	2.79

## C=CCC/C(=N/C)c1ccc(F)cc1

conformer	shape	relative energy (kcal/mol)
1	C1-C2-C3-C4 125°; C2-C3-C4-C5 -59°; C3-C4-C5-N6 116°; C4-C5-C8-C9 -61°	0.00
2	C1-C2-C3-C4 -124°; C2-C3-C4-C5 59°; C3-C4-C5-N6 -118°; C4-C5-C8-C9 -120°	0.00
3	C1-C2-C3-C4 -113°; C2-C3-C4-C5 -70°; C3-C4-C5-N6 -11°; C4-C5-C8-C9 116°	0.61
4	C1-C2-C3-C4 -120°; C2-C3-C4-C5 -178°; C3-C4-C5-N6 112°; C4-C5-C8-C9 118°	0.75